Enthalpies of homolysis, calculated (gas phase, 298.15 K, ±0.5 kcal/mol):

C=Cc1ccon1

bond	radicals formed	enthalpy of homolysis (kcal/mol)
C-H	C=[C]c1ccon1 + [H]	108.3
C-H	[CH]=Cc1ccon1 + [H]	111.6
C-H	C=Cc1c[c]on1 + [H]	118.6
C-H	C=Cc1[c]con1 + [H]	121.2
C-C	[CH]=C + [c]1ccon1	121.8

C#Cc1cccc2ccc(C(C)(C)C)cc12

bond	radicals formed	enthalpy of homolysis (kcal/mol)
C-C	C#Cc1cccc2ccc([C](C)C)cc12 + [CH3]	75.2
C-C	C#Cc1cccc2cc[c]cc12 + C[C](C)C	99.2
C-H	C#Cc1cccc2ccc(C([CH2])(C)C)cc12 + [H]	102.0
C-H	C#Cc1cccc2c[c]c(C(C)(C)C)cc12 + [H]	111.4
C-H	C#Cc1cccc2ccc(C(C)(C)C)[c]c12 + [H]	112.4
C-H	C#Cc1cccc2[c]cc(C(C)(C)C)cc12 + [H]	112.9
C-H	C#Cc1c[c]cc2ccc(C(C)(C)C)cc12 + [H]	113.0
C-H	C#Cc1cc[c]c2ccc(C(C)(C)C)cc12 + [H]	113.2
C-H	C#Cc1[c]ccc2ccc(C(C)(C)C)cc12 + [H]	113.9
C-H	[C]#Cc1cccc2ccc(C(C)(C)C)cc12 + [H]	128.3
C-C	[C]#C + CC(C)(C)c1ccc2ccc[c]c2c1	140.8

C=CC(O)SC=CC(C)C

bond	radicals formed	enthalpy of homolysis (kcal/mol)
C-S	C=C[CH]O + CC(C)C=C[S]	49.0
C-C	C=CC(O)SC=C[CH]C + [CH3]	73.5
C-O	C=C[CH]SC=CC(C)C + [OH]	78.5
C-H	C=C[C](O)SC=CC(C)C + [H]	79.3
C-H	C=CC(O)SC=C[C](C)C + [H]	81.2
C-S	C=CC(O)[S] + [CH]=CC(C)C	87.1
C-C	[CH]=C + CC(C)C=CS[CH]O	94.4
C-C	[CH]=CSC(O)C=C + C[CH]C	99.7
C-H	[CH2]C(C)C=CSC(O)C=C + [H]	101.8
O-H	C=CC([O])SC=CC(C)C + [H]	102.1
C-H	C=CC(O)S[C]=CC(C)C + [H]	105.0
C-H	C=CC(O)SC=[C]C(C)C + [H]	108.1
C-H	C=[C]C(O)SC=CC(C)C + [H]	110.0
C-H	[CH]=CC(O)SC=CC(C)C + [H]	112.0

CC(O)CCC=O

bond	radicals formed	enthalpy of homolysis (kcal/mol)
C-C	[CH2]CC(C)O + [CH]=O	83.9
C-C	[CH2]C(C)O + [CH2]C=O	84.3
C-C	[CH3] + O=CCC[CH]O	84.8
C-C	C[CH]O + [CH2]CC=O	87.0
C-H	CC(O)CC[C]=O + [H]	89.4
C-H	CC(O)C[CH]C=O + [H]	90.4
C-H	C[C](O)CCC=O + [H]	92.3
C-O	C[CH]CCC=O + [OH]	96.4
C-H	CC(O)[CH]CC=O + [H]	99.1
C-H	[CH2]C(O)CCC=O + [H]	102.2
O-H	CC([O])CCC=O + [H]	105.5

O=COCCc1ccccc1

bond	radicals formed	enthalpy of homolysis (kcal/mol)
C-C	[CH2]OC=O + [CH2]c1ccccc1	78.0
C-H	O=COC[CH]c1ccccc1 + [H]	89.3
C-O	[O]C=O + [CH2]Cc1ccccc1	92.8
C-H	O=CO[CH]Cc1ccccc1 + [H]	98.9
C-H	O=[C]OCCc1ccccc1 + [H]	99.1
C-O	[CH]=O + [O]CCc1ccccc1	100.1
C-C	[CH2]COC=O + [c]1ccccc1	103.9
C-H	O=COCCc1[c]cccc1 + [H]	112.6
C-H	O=COCCc1c[c]ccc1 + [H]	112.6
C-H	O=COCCc1cc[c]cc1 + [H]	113.0

C=C=CCC(C)=O

bond	radicals formed	enthalpy of homolysis (kcal/mol)
C-C	[CH2]C=C=C + C[C]=O	70.3
C-C	[CH]=C=C + [CH2]C(C)=O	73.5
C-H	C=C=C[CH]C(C)=O + [H]	81.0
C-C	C=C=CC[C]=O + [CH3]	84.4
C-H	C=C=[C]CC(C)=O + [H]	88.6
C-H	[CH]=C=CCC(C)=O + [H]	89.8
C-H	[CH2]C(=O)CC=C=C + [H]	96.5